# Bond dissociation enthalpy by substituent (computed, gas phase, 298.15 K, from a machine-learned potential, ±0.4 kcal/mol)

substituent,molecule,product,bond dissociation enthalpy (kcal/mol)
mercapto,O=C(O)[SiH2]OCS,[O][SiH2]C(=O)O + [CH2]S,92.0
H,CO[SiH2]C(=O)O,[CH3] + [O][SiH2]C(=O)O,96.1
chloro,O=C(O)[SiH2]OCCl,[O][SiH2]C(=O)O + [CH2]Cl,97.7
bromo,O=C(O)[SiH2]OCBr,[O][SiH2]C(=O)O + [CH2]Br,98.2
tert-butyl,CC(C)(C)CO[SiH2]C(=O)O,[CH2]C(C)(C)C + [O][SiH2]C(=O)O,100.2
methoxymethyl,COCCO[SiH2]C(=O)O,[CH2]COC + [O][SiH2]C(=O)O,101.3